## Computed conformers (isolated molecules, atoms numbered as in the SMILES, hydrogens last, machine-learned potential, ±0.1 kcal/mol)

### O=C(Cc1ccccc1)c1nnnc2ccccc12

conformer: shape | energy above the lowest (kcal/mol)
1: O1-C2-C3-C4 108°; C2-C3-C4-C5 -75°; O1-C2-C10-N11 150° | 0.00
2: O1-C2-C3-C4 -107°; C2-C3-C4-C5 -103°; O1-C2-C10-N11 -153° | 0.01
3: O1-C2-C3-C4 107°; C2-C3-C4-C5 98°; O1-C2-C10-N11 149° | 0.01

### NC[C@H]1C[C@H]([N+](=O)[O-])[C@H]2CCCC[C@]12OCC=O

1: H19-N1-C2-C3 -176°; N1-C2-C3-C4 180°; C4-C5-N6-O7 -48°; C13-C14-O15-C16 -45°; C14-O15-C16-C17 -150°; C5 on C9 equatorial; O15 on C14 axial; C3 on C14 equatorial | 0.00
2: H19-N1-C2-C3 -61°; N1-C2-C3-C4 180°; C4-C5-N6-O7 131°; C13-C14-O15-C16 -52°; C14-O15-C16-C17 117°; C5 on C9 equatorial; O15 on C14 axial; C3 on C14 equatorial | 0.82
3: H19-N1-C2-C3 67°; N1-C2-C3-C4 63°; C4-C5-N6-O7 -50°; C13-C14-O15-C16 -44°; C14-O15-C16-C17 -163°; C5 on C9 equatorial; O15 on C14 axial; C3 on C14 equatorial | 1.71
4: H19-N1-C2-C3 -63°; N1-C2-C3-C4 173°; C4-C5-N6-O7 -47°; C13-C14-O15-C16 -43°; C14-O15-C16-C17 -173°; C5 on C9 equatorial; O15 on C14 axial; C3 on C14 equatorial | 2.98
5: H19-N1-C2-C3 -61°; N1-C2-C3-C4 66°; C4-C5-N6-O7 -47°; C13-C14-O15-C16 -52°; C14-O15-C16-C17 131°; C5 on C9 equatorial; O15 on C14 axial; C3 on C14 equatorial | 3.00

### NC[C@H]1C[C@H]([N+](=O)[O-])[C@H]2CCCC[C@@]12OCC=O

1: H19-N1-C2-C3 62°; N1-C2-C3-C4 174°; C4-C5-N6-O7 -47°; C13-C14-O15-C16 -175°; C14-O15-C16-C17 111°; C5 on C9 axial; O15 on C14 axial; C3 on C14 equatorial | 0.00
2: H19-N1-C2-C3 176°; N1-C2-C3-C4 70°; C4-C5-N6-O7 -44°; C13-C14-O15-C16 -168°; C14-O15-C16-C17 -167°; C5 on C9 axial; O15 on C14 axial; C3 on C14 equatorial | 0.32
3: H19-N1-C2-C3 47°; N1-C2-C3-C4 175°; C4-C5-N6-O7 135°; C13-C14-O15-C16 -171°; C14-O15-C16-C17 -147°; C5 on C9 axial; O15 on C14 axial; C3 on C14 equatorial | 0.38
4: H19-N1-C2-C3 153°; N1-C2-C3-C4 -45°; C4-C5-N6-O7 -52°; C13-C14-O15-C16 -180°; C14-O15-C16-C17 -107°; C5 on C9 axial; O15 on C14 axial; C3 on C14 equatorial | 1.50
5: H19-N1-C2-C3 -60°; N1-C2-C3-C4 64°; C4-C5-N6-O7 -40°; C13-C14-O15-C16 68°; C14-O15-C16-C17 -168°; C5 on C9 axial; O15 on C14 axial; C3 on C14 equatorial | 1.65

### CC(=O)Oc1nc(S(C)(=O)=O)co1

1: C1-C2-O4-C5 178°; C2-O4-C5-N6 -96°; N6-C7-S8-C9 62° | 0.00
2: C1-C2-O4-C5 -179°; C2-O4-C5-N6 102°; N6-C7-S8-C9 60° | 0.53

### NN(CO)c1nc(F)c(Cl)c(Cl)n1

1: H14-N1-N2-C3 -107°; N1-N2-C3-O4 94°; N2-C3-O4-H18 76°; N1-N2-C5-N6 13° | 0.00
2: H14-N1-N2-C3 -108°; N1-N2-C3-O4 93°; N2-C3-O4-H18 77°; N1-N2-C5-N6 -167° | 0.13
3: H14-N1-N2-C3 -129°; N1-N2-C3-O4 -63°; N2-C3-O4-H18 68°; N1-N2-C5-N6 -11° | 0.68
4: H14-N1-N2-C3 -150°; N1-N2-C3-O4 -74°; N2-C3-O4-H18 -180°; N1-N2-C5-N6 -11° | 3.05

### B(C[C@H]1CO1)C1CC1

1: C6-B1-C2-C3 2°; B1-C2-C3-C4 -138°; C2-B1-C6-C7 149° | 0.00
2: C6-B1-C2-C3 -162°; B1-C2-C3-C4 99°; C2-B1-C6-C7 146° | 0.32
3: C6-B1-C2-C3 162°; B1-C2-C3-C4 -148°; C2-B1-C6-C7 142° | 0.56
4: C6-B1-C2-C3 -147°; B1-C2-C3-C4 97°; C2-B1-C6-C7 -24° | 0.72
5: C6-B1-C2-C3 -171°; B1-C2-C3-C4 -143°; C2-B1-C6-C7 -22° | 2.00